**Bonds broken and formed, computed (gas phase, 298.15 K, bond dissociation enthalpies in kcal/mol, machine-learned potential, ±0.5 kcal/mol)**

CP(C)(=O)C=CCCO + CCl → CC(O)CC=CP(C)(C)=O + Cl
Broken: C-H in CP(C)(=O)C=CCCO 92.4, C-Cl in CCl 83.6
Formed: C-C in CC(O)CC=CP(C)(C)=O 82.1, H-Cl in Cl 103.0
ΔH = 176.0 - 185.1 = -9.1 kcal/mol